**Bond dissociation enthalpy by substituent (computed, gas phase, 298.15 K, from a machine-learned potential, ±2 kJ/mol)**

substituent: molecule | product | bond dissociation enthalpy (kJ/mol)
bromo: O=C1CC(Br)CCN1O | O=C1[CH]C(Br)CCN1O + [H] | 387
mercapto: O=C1CC(S)CCN1O | O=C1[CH]C(S)CCN1O + [H] | 390
tert-butyl: CC(C)(C)C1CCN(O)C(=O)C1 | CC(C)(C)C1[CH]C(=O)N(O)CC1 + [H] | 391
H: O=C1CCCCN1O | O=C1[CH]CCCN1O + [H] | 393
phenyl: O=C1CC(c2ccccc2)CCN1O | O=C1[CH]C(c2ccccc2)CCN1O + [H] | 393
methylsulfonyl: CS(=O)(=O)C1CCN(O)C(=O)C1 | CS(=O)(=O)C1[CH]C(=O)N(O)CC1 + [H] | 393
isopropyl: CC(C)C1CCN(O)C(=O)C1 | CC(C)C1[CH]C(=O)N(O)CC1 + [H] | 394
cyclopropyl: O=C1CC(C2CC2)CCN1O | O=C1[CH]C(C2CC2)CCN1O + [H] | 394
benzyl: O=C1CC(Cc2ccccc2)CCN1O | O=C1[CH]C(Cc2ccccc2)CCN1O + [H] | 394
methyl: CC1CCN(O)C(=O)C1 | CC1[CH]C(=O)N(O)CC1 + [H] | 395
methoxycarbonyl: COC(=O)C1CCN(O)C(=O)C1 | COC(=O)C1[CH]C(=O)N(O)CC1 + [H] | 395
dimethylamino: CN(C)C1CCN(O)C(=O)C1 | CN(C)C1[CH]C(=O)N(O)CC1 + [H] | 395
acetamido: CC(=O)NC1CCN(O)C(=O)C1 | CC(=O)NC1[CH]C(=O)N(O)CC1 + [H] | 396
aminomethyl: NCC1CCN(O)C(=O)C1 | NCC1[CH]C(=O)N(O)CC1 + [H] | 396
carboxy: O=C(O)C1CCN(O)C(=O)C1 | O=C(O)C1[CH]C(=O)N(O)CC1 + [H] | 396
carbamoyl: NC(=O)C1CCN(O)C(=O)C1 | NC(=O)C1[CH]C(=O)N(O)CC1 + [H] | 397
trifluoromethyl: O=C1CC(C(F)(F)F)CCN1O | O=C1[CH]C(C(F)(F)F)CCN1O + [H] | 399
nitro: O=C1CC([N+](=O)[O-])CCN1O | O=C1[CH]C([N+](=O)[O-])CCN1O + [H] | 401
cyano: N#CC1CCN(O)C(=O)C1 | N#CC1[CH]C(=O)N(O)CC1 + [H] | 401
hydroxy: O=C1CC(O)CCN1O | O=C1[CH]C(O)CCN1O + [H] | 403

dimethylamino: CN(C)c1ccc(C(N)=O)[nH]1 | CN(C)C1=CC=C(C(N)=O)[N]1 + [H] | 321
amino: NC(=O)c1ccc(N)[nH]1 | NC(=O)C1=CC=C(N)[N]1 + [H] | 329
methylthio: CSc1ccc(C(N)=O)[nH]1 | CSC1=CC=C(C(N)=O)[N]1 + [H] | 362
mercapto: NC(=O)c1ccc(S)[nH]1 | NC(=O)C1=CC=C(S)[N]1 + [H] | 364
acetoxy: CC(=O)Oc1ccc(C(N)=O)[nH]1 | CC(=O)OC1=CC=C(C(N)=O)[N]1 + [H] | 368
cyclopropyl: NC(=O)c1ccc(C2CC2)[nH]1 | NC(=O)C1=CC=C(C2CC2)[N]1 + [H] | 370
isopropyl: CC(C)c1ccc(C(N)=O)[nH]1 | CC(C)C1=CC=C(C(N)=O)[N]1 + [H] | 385
benzyl: NC(=O)c1ccc(Cc2ccccc2)[nH]1 | NC(=O)C1=CC=C(Cc2ccccc2)[N]1 + [H] | 386
H: NC(=O)c1ccc[nH]1 | NC(=O)C1=CC=C[N]1 + [H] | 399
trifluoromethyl: NC(=O)c1ccc(C(F)(F)F)[nH]1 | NC(=O)C1=CC=C(C(F)(F)F)[N]1 + [H] | 404
formyl: NC(=O)c1ccc(C=O)[nH]1 | NC(=O)C1=CC=C(C=O)[N]1 + [H] | 409
difluoromethyl: NC(=O)c1ccc(C(F)F)[nH]1 | NC(=O)C1=CC=C(C(F)F)[N]1 + [H] | 410
nitro: NC(=O)c1ccc([N+](=O)[O-])[nH]1 | NC(=O)C1=CC=C([N+](=O)[O-])[N]1 + [H] | 411
carboxy: NC(=O)c1ccc(C(=O)O)[nH]1 | NC(=O)C1=CC=C(C(=O)O)[N]1 + [H] | 416

silyl: CP(C)c1ccc([SiH3])[nH]1 | CP(C)c1c[c]c([SiH3])[nH]1 + [H] | 494
propargyl: C#CCc1ccc(P(C)C)[nH]1 | C#CCc1[c]cc(P(C)C)[nH]1 + [H] | 497
H: CP(C)c1ccc[nH]1 | CP(C)c1c[c]c[nH]1 + [H] | 497
dimethylamino: CN(C)c1ccc(P(C)C)[nH]1 | CN(C)c1[c]cc(P(C)C)[nH]1 + [H] | 497
oxiranyl: CP(C)c1ccc(C2CO2)[nH]1 | CP(C)c1c[c]c(C2CO2)[nH]1 + [H] | 497
methoxy: COc1ccc(P(C)C)[nH]1 | COc1[c]cc(P(C)C)[nH]1 + [H] | 499
ethynyl: C#Cc1ccc(P(C)C)[nH]1 | C#Cc1[c]cc(P(C)C)[nH]1 + [H] | 500